Conformers, computed (isolated molecules, atoms numbered as in the SMILES, hydrogens last, machine-learned potential, ±0.004 eV)

CC(=O)NCO[C@H]1CC[C@H](C(F)(F)F)CC1

conformer: shape | relative energy (eV)
1: C1-C2-N4-C5 -178°; C2-N4-C5-O6 99°; N4-C5-O6-C7 -68°; C5-O6-C7-C8 168°; C9-C10-C11-F12 178°; O6 on C7 equatorial; C11 on C10 equatorial | 0.000
2: C1-C2-N4-C5 178°; C2-N4-C5-O6 -99°; N4-C5-O6-C7 68°; C5-O6-C7-C8 69°; C9-C10-C11-F12 -62°; O6 on C7 equatorial; C11 on C10 equatorial | 0.005
3: C1-C2-N4-C5 -11°; C2-N4-C5-O6 -104°; N4-C5-O6-C7 71°; C5-O6-C7-C8 80°; C9-C10-C11-F12 178°; O6 on C7 equatorial; C11 on C10 equatorial | 0.149
4: C1-C2-N4-C5 17°; C2-N4-C5-O6 71°; N4-C5-O6-C7 -172°; C5-O6-C7-C8 165°; C9-C10-C11-F12 -62°; O6 on C7 equatorial; C11 on C10 equatorial | 0.173
5: C1-C2-N4-C5 17°; C2-N4-C5-O6 74°; N4-C5-O6-C7 -172°; C5-O6-C7-C8 -54°; C9-C10-C11-F12 -62°; O6 on C7 equatorial; C11 on C10 equatorial | 0.272

O=Cc1cccnc1N[N+](=O)[O-]

1: O1-C2-C3-C4 10°; N7-C8-N9-N10 -113°; C8-N9-N10-O11 151° | 0.000
2: O1-C2-C3-C4 176°; N7-C8-N9-N10 44°; C8-N9-N10-O11 171°; hydrogen bond N9-H···O1 1.90 Å | 0.069
3: O1-C2-C3-C4 -178°; N7-C8-N9-N10 -2°; C8-N9-N10-O11 172°; hydrogen bond N9-H···O1 1.87 Å | 0.082
4: O1-C2-C3-C4 5°; N7-C8-N9-N10 102°; C8-N9-N10-O11 -21° | 0.272

CC(C)n1nc(NC(=O)CNCNO)c(S(N)(=O)=O)c1C#N

1: C1-C2-N4-N5 -61°; N5-C6-N7-C8 132°; C6-N7-C8-O9 -9°; N7-C8-C10-N11 -17°; C8-C10-N11-C12 -83°; hydrogen bond N17-H···O9 1.93 Å | 0.000
2: C1-C2-N4-N5 60°; N5-C6-N7-C8 16°; C6-N7-C8-O9 0°; N7-C8-C10-N11 -25°; C8-C10-N11-C12 -84°; hydrogen bond N7-H···O19 2.20 Å; hydrogen bond O14-H···O19 2.16 Å; hydrogen bond N17-H···O14 2.06 Å | 0.034
3: C1-C2-N4-N5 -115°; N5-C6-N7-C8 -27°; C6-N7-C8-O9 8°; N7-C8-C10-N11 19°; C8-C10-N11-C12 84°; hydrogen bond N7-H···N11 2.07 Å; hydrogen bond N7-H···O19 2.13 Å | 0.197
4: C1-C2-N4-N5 60°; N5-C6-N7-C8 51°; C6-N7-C8-O9 -12°; N7-C8-C10-N11 -31°; C8-C10-N11-C12 -86°; hydrogen bond N7-H···O18 2.27 Å; hydrogen bond N13-H···O18 2.04 Å; hydrogen bond N17-H···O14 2.27 Å | 0.202
5: C1-C2-N4-N5 63°; N5-C6-N7-C8 -38°; C6-N7-C8-O9 179°; N7-C8-C10-N11 -52°; C8-C10-N11-C12 -47°; hydrogen bond N7-H···O18 2.23 Å; hydrogen bond N11-H···N5 2.28 Å; hydrogen bond O14-H···O19 2.15 Å | 0.219

CC(=O)/C=C/CC(=O)O

1: C1-C2-C4-C5 -1°; C4-C5-C6-C7 -132°; C5-C6-C7-O8 -9°; C6-C7-O9-H17 179° | 0.000
2: C1-C2-C4-C5 1°; C4-C5-C6-C7 122°; C5-C6-C7-O8 -131°; C6-C7-O9-H17 179° | 0.032

CC(=O)/C=C\CC(=O)O

1: C1-C2-C4-C5 -155°; C4-C5-C6-C7 -93°; C5-C6-C7-O8 -103°; C6-C7-O9-H17 1°; hydrogen bond O9-H···O3 1.77 Å | 0.000
2: C1-C2-C4-C5 -180°; C4-C5-C6-C7 179°; C5-C6-C7-O8 1°; C6-C7-O9-H17 -180° | 0.028
3: C1-C2-C4-C5 177°; C4-C5-C6-C7 69°; C5-C6-C7-O8 17°; C6-C7-O9-H17 -179° | 0.078
4: C1-C2-C4-C5 173°; C4-C5-C6-C7 72°; C5-C6-C7-O8 -167°; C6-C7-O9-H17 179° | 0.128

C#Cc1ccc2c(c1OC[C@@]1(CN)CC[C@@H](O)C1)C[C@H](C(=O)O)C2

1: C7-C8-O9-C10 -88°; C8-O9-C10-C11 170°; O9-C10-C11-C12 55°; C10-C11-C12-N13 53°; C11-C12-N13-H32 -77° | 0.000
2: C7-C8-O9-C10 92°; C8-O9-C10-C11 173°; O9-C10-C11-C12 61°; C10-C11-C12-N13 176°; C11-C12-N13-H32 167° | 0.049
3: C7-C8-O9-C10 -92°; C8-O9-C10-C11 176°; O9-C10-C11-C12 56°; C10-C11-C12-N13 57°; C11-C12-N13-H32 52° | 0.063
4: C7-C8-O9-C10 -93°; C8-O9-C10-C11 172°; O9-C10-C11-C12 -61°; C10-C11-C12-N13 -63°; C11-C12-N13-H32 -78° | 0.152
5: C7-C8-O9-C10 -100°; C8-O9-C10-C11 -179°; O9-C10-C11-C12 67°; C10-C11-C12-N13 -177°; C11-C12-N13-H32 -169° | 0.162